# Calculated geometry (isolated molecules, Å, at the energy minimum)

21
C8H12O
C 3.0698 0.1242 -0.4480
O 0.4224 -2.1239 -0.5149
C 1.9563 0.3076 0.2622
C 0.5720 0.2966 -0.3140
H -1.6618 -0.7472 -1.3769
H -3.2919 0.3964 0.0001
H -2.5251 -0.1107 1.4822
C -0.2185 1.5067 0.1163
H -0.0906 -1.0776 1.1941
C -0.1535 -0.9858 0.1008
H -2.0797 -1.8865 -0.1024
C -2.3193 0.1969 0.4525
H 4.0427 0.1120 0.0219
H -1.9991 2.3686 0.7834
H 1.3725 -2.0826 -0.3726
H 0.6551 0.2794 -1.4061
H 0.3082 2.4533 0.1372
C -1.5048 1.4574 0.4689
C -1.6107 -0.9233 -0.3002
H 3.0319 -0.0022 -1.5224
H 2.0238 0.4407 1.3380

Structure: C=C[C@@H]1C=CCC[C@H]1O